## Bonds broken and formed, computed (gas phase, 298.15 K, bond dissociation enthalpies in kcal/mol, from a machine-learned potential, ±0.4 kcal/mol)

O=CCCC=O + N (ammonia) → NCCC=O + C=O (formaldehyde): ΔH 16.9 kcal/mol
  broken: C-C in O=CCCC=O 84.4, N-H in N (ammonia) 107.2
  formed: C-N in NCCC=O 86.6, C-H in C=O (formaldehyde) 88.1